## Conformers of C1=C[C@H](c2cccs2)CO1, calculated (gas phase, atoms numbered as in the SMILES, hydrogens last, ±0.004 eV)

| conformer | shape | relative energy (eV) |
| --- | --- | --- |
| 1 | C2-C3-C4-C5 -28° | 0.000 |
| 2 | C2-C3-C4-C5 140° | 0.000 |